Conformers of NC[C@@H]1CCC[C@@H](CNc2ccccc2)[C@H](N)CC1, computed (isolated molecules, atoms numbered as in the SMILES, hydrogens last, from a machine-learned potential, ±0.1 kcal/mol)

conformer: shape | ΔE (kcal/mol)
- 1: H20-N1-C2-C3 -72°; N1-C2-C3-C4 64°; C6-C7-C8-N9 -164°; C7-C8-N9-C10 65°; C8-N9-C10-C11 26°; hydrogen bond N9-H···N17 2.22 Å | 0.00
- 2: H20-N1-C2-C3 53°; N1-C2-C3-C4 -174°; C6-C7-C8-N9 61°; C7-C8-N9-C10 168°; C8-N9-C10-C11 147° | 0.16
- 3: H20-N1-C2-C3 -80°; N1-C2-C3-C4 -175°; C6-C7-C8-N9 64°; C7-C8-N9-C10 -171°; C8-N9-C10-C11 -158°; hydrogen bond N9-H···N17 2.18 Å | 0.19
- 4: H20-N1-C2-C3 171°; N1-C2-C3-C4 61°; C6-C7-C8-N9 -158°; C7-C8-N9-C10 65°; C8-N9-C10-C11 -156°; hydrogen bond N9-H···N17 2.23 Å | 0.26
- 5: H20-N1-C2-C3 174°; N1-C2-C3-C4 -171°; C6-C7-C8-N9 65°; C7-C8-N9-C10 -169°; C8-N9-C10-C11 -160°; hydrogen bond N9-H···N17 2.24 Å | 1.44